Enthalpies of isomers (calculated, gas phase, 298.15 K)

C11H21NS (±0.2 kcal/mol):

isomer	ΔH relative to the lowest isomer listed (kcal/mol)
CC(C)(C)[C@@H]1NC[C@@H]2CCCS[C@H]21	0.0
CC(C)(C)[C@@H]1NC[C@H]2CCCS[C@@H]21	3.4
CC(C)(C)[C@@H]1NC[C@H]2CCCS[C@H]21	1.9
CC(C)(C)[C@@H]1NC[C@@H]2CCCS[C@@H]21	4.1

C9H12O2 (±0.2 kcal/mol):

isomer	ΔH relative to the lowest isomer listed (kcal/mol)
C=C/C=C\C(=O)OCCC=C	1.6
C=C/C=C/C(=O)OCCC=C	0.0

C12H12FN (±0.6 kcal/mol):

isomer	ΔH relative to the lowest isomer listed (kcal/mol)
C#CCC/C(=N\C)c1ccc(F)cc1	62.5
C#CCN(C)/C=C/c1ccc(F)cc1	70.6
N#Cc1ccc([C@@H]2CC[C@H]2CF)cc1	30.0
C=C(C)[C@@H](C#N)Cc1ccc(F)cc1	25.6
CC(C)c1ccc2ccc(F)cc2n1	0.0
N/C=C/C=C/C=C/c1ccc(F)cc1	36.1
Nc1ccc([C@H]2C=C[C@@H](F)C=C2)cc1	26.5
FC[C@H]1C=C[C@@H](c2ccncc2)C=C1	34.2

C7H8O2 (±0.4 kcal/mol):

isomer	ΔH relative to the lowest isomer listed (kcal/mol)
C=CC=C=CCC(=O)O	32.4
O=C/C=C/C=C/[C@@H]1CO1	52.3
CC#CC(=O)/C=C/CO	53.7
c1cc2c(o1)CCOC2	21.1
O=C(O)CC1C=CC=C1	3.5
O=C(O)C=C=CC1CC1	40.3
C#CCCC(=O)/C=C\O	41.2
OCc1cccc(O)c1	0.0
C=CCC1=C[C@@H]1C(=O)O	50.5
C#CC/C=C/C(=O)OC	44.8
C#CC[C@@H]1COC(=O)C1	29.9
C=CCC#CCC(=O)O	36.2

C4H5ClF2 (±0.17 kcal/mol):

isomer	ΔH relative to the lowest isomer listed (kcal/mol)
FC(F)/C=C/CCl	0.0
FC(F)/C=C\CCl	2.3

C5H5NO6 (±0.2 kcal/mol):

isomer	ΔH relative to the lowest isomer listed (kcal/mol)
O=C(O)[C@@H]1C[C@@H]([N+](=O)[O-])OC1=O	0.0
O=C(O)[C@@H]1C[C@H]([N+](=O)[O-])OC1=O	1.5